## Calculated geometry (isolated molecules, Å, at the energy minimum)

32
C10H17NO3Si
C -0.8510 -2.0008 -0.3675
C 2.0494 -1.4583 -2.7909
O -0.4763 1.5587 3.1712
H -0.6422 -1.7388 -1.4038
C 0.9000 2.5031 0.1361
C -2.3379 0.6822 -0.1212
H 1.0441 -1.5611 -3.1998
C 1.2724 0.4816 -1.3035
N 0.2475 2.7192 1.3308
H 0.2582 0.3672 -1.6930
H 2.6038 -0.8025 -3.4632
O 1.1366 3.3426 -0.6976
H 1.7605 1.1998 -1.9684
C 0.4161 0.3902 1.2064
H 2.3252 1.0075 0.4494
H -0.0150 -2.5896 0.0106
H -1.8993 1.1104 -1.0240
H -1.3008 -1.8746 2.7938
H -1.7361 -2.6405 -0.3677
H -2.9045 -1.6515 2.0953
H -2.1386 -0.3409 3.0126
C 1.9972 -0.8414 -1.4189
O 2.5214 -1.3617 -0.4581
H -3.2656 0.1845 -0.4095
H 2.5329 -2.4286 -2.7433
Si -1.1967 -0.5278 0.7304
H -0.0272 3.6329 1.6531
C 1.2864 1.0336 0.1065
C -1.9581 -1.1512 2.3086
H 0.9857 -0.3137 1.8143
C 0.0115 1.5631 2.0668
H -2.5997 1.5064 0.5444
SMILES: CC(=O)C[C@H]1C(=O)NC(=O)[C@H]1[Si](C)(C)C

32
C10H17NO3Si
H -3.2991 -0.8258 -0.4005
C -0.3746 0.3416 0.5014
C -0.2080 0.5415 -2.5671
C -0.3642 -1.8908 1.4227
H 0.3178 -0.4082 -2.6600
H -0.7751 0.7050 -3.4859
O -2.0698 1.0459 2.1209
H 0.5689 -1.4208 -0.4401
H -1.5712 3.0275 -0.9653
C -2.2724 2.1935 -1.0172
H -3.1280 -0.8183 -2.1533
O 2.4877 0.3778 -0.7891
C 2.7864 0.0011 0.3227
H -2.8986 2.3386 -1.8989
H 4.7928 0.7194 0.1928
O -0.1824 -3.0706 1.5983
C -1.3485 0.2061 1.6389
H 4.5580 -0.5913 1.3828
H 3.9899 1.0291 1.7459
C 0.4480 -0.9564 0.5386
C 4.1248 0.3052 0.9410
H -2.0643 -1.8221 -1.1762
Si -1.3710 0.5695 -1.1151
H -1.9583 -1.4922 2.7387
H 0.2269 1.2408 0.6400
N -1.3301 -1.1263 2.0419
H 0.5470 1.3223 -2.4849
C -2.5733 -0.8570 -1.2145
C 1.8259 -0.8020 1.1725
H -2.9049 2.2331 -0.1308
H 2.2692 -1.7874 1.3427
H 1.7507 -0.3289 2.1570
SMILES: CC(=O)C[C@H]1C(=O)NC(=O)[C@@H]1[Si](C)(C)C

22
C7H10N2O3
C 0.1238 1.5982 -1.1065
C 0.8021 1.1983 0.1992
H -3.8391 -0.7690 -0.0537
H 3.7082 -0.3003 -0.3401
C 2.3089 1.2499 0.0052
H 0.4500 2.5948 -1.3953
C -3.0084 -1.4128 0.2210
C 1.7777 -1.0063 0.0988
H 0.3736 0.9047 -1.9102
H -2.7707 -2.0785 -0.6053
H -0.5104 -1.8027 -0.3214
H 0.5797 -0.3198 1.7045
O 3.0081 2.2197 -0.1196
N -0.6312 -0.9038 0.1164
C -1.8430 -0.5508 0.6288
N 2.7657 -0.0657 -0.0732
O -1.9574 0.4140 1.3644
H -0.9554 1.6026 -0.9761
H 0.5138 1.8872 0.9884
O 1.8639 -2.1898 -0.1170
H -3.3148 -2.0069 1.0802
C 0.5547 -0.2632 0.6115
SMILES: CC(=O)N[C@H]1C(=O)NC(=O)[C@H]1C